Reaction thermochemistry (computed, gas phase, 298.15 K, ±3 kJ/mol)

reaction: type; heat of reaction (kJ/mol); Gibbs energy of reaction (kJ/mol)
- C=CC(OC)SC=COC(F)(F)F + methane (C) = propene (C=CC) + COCSC=COC(F)(F)F: exchange of groups with methane; 24.0; 13.6
- C=CC(OC)SC=COC(F)(F)F + hydrogen peroxide (OO) = C=CC(OC)S(=O)C=COC(F)(F)F + water (O): oxidation of the sulfur atom with hydrogen peroxide; -194.8; -190.3
- C=CC(OC)SC=COC(F)(F)F + hydrogen bromide (Br) = C=CC(OC)SC(Br)COC(F)(F)F: addition of hydrogen bromide to the C=C bond; -54.0; -6.9
- C=CC(OC)SC=COC(F)(F)F + hydrogen chloride (Cl) = C=CC(OC)SC(Cl)COC(F)(F)F: addition of hydrogen chloride to the C=C bond; -45.3; 2.9
- C=CC(O)S(C)=O + hydrogen chloride (Cl) = CS(=O)C(O)CCCl: addition of hydrogen chloride to the C=C bond; -65.2; -21.5
- C=CC(O)S(C)=O + methane (C) = ethylene (C=C) + CC(O)S(C)=O: exchange of groups with methane; 18.3; 13.9
- C=CC(O)S(C)=O + chlorine (ClCl) = C=CC(O)S(=O)CCl + hydrogen chloride (Cl): chlorination of a saturated carbon; -103.1; -101.8
- C=CC(O)S(C)=O + hydrogen bromide (Br) = CS(=O)C(O)CCBr: addition of hydrogen bromide to the C=C bond; -74.3; -30.2